Bond strengths of COC(=O)[SiH2]CNC(C)=O (computed, isolated molecules, 298.15 K, ±0.02 eV):

bond: radicals formed | bond dissociation enthalpy (eV)
C-O: [CH3] (methyl radical) + CC(=O)NC[SiH2]C([O])=O | 3.097
C-O: C[O] (methoxy radical) + CC(=O)NC[SiH2][C]=O | 4.146
C-Si: CO[C]=O + CC(=O)NC[SiH2] | 3.778
C-Si: COC(=O)[SiH2] + [CH2]NC(C)=O | 3.472
C-N: [CH2][SiH2]C(=O)OC + CC([NH])=O | 4.015
C-N: COC(=O)[SiH2]C[NH] + C[C]=O (acetyl radical) | 4.102
C-C: COC(=O)[SiH2]CN[C]=O + [CH3] (methyl radical) | 3.846
C-H: [CH2]OC(=O)[SiH2]CNC(C)=O + [H] (hydrogen atom) | 4.315
Si-H: COC(=O)[SiH]CNC(C)=O + [H] (hydrogen atom) | 3.972
C-H: COC(=O)[SiH2][CH]NC(C)=O + [H] (hydrogen atom) | 3.764
N-H: COC(=O)[SiH2]C[N]C(C)=O + [H] (hydrogen atom) | 4.564
C-H: [CH2]C(=O)NC[SiH2]C(=O)OC + [H] (hydrogen atom) | 4.271